Reaction enthalpies from bond strengths, computed (gas phase, 298.15 K, bond dissociation enthalpies in kcal/mol, ±0.4 kcal/mol):

NCSCC=O + chlorine (ClCl) → NCSC(Cl)C=O + hydrogen chloride (Cl); broken C-H in NCSCC=O 81.6, Cl-Cl in chlorine (ClCl) 57.8; formed C-Cl in NCSC(Cl)C=O 61.6, H-Cl in hydrogen chloride (Cl) 103.0; ΔH 139.4 - 164.6 = -25.2 kcal/mol

NCSCCO + water (O) → NCO + OCCS; broken C-S in NCSCCO 70.1, O-H in water (O) 118.6; formed C-O in NCO 92.4, S-H in OCCS 87.3; ΔH 188.7 - 179.7 = 9.0 kcal/mol